## Reaction thermochemistry, computed (isolated molecules, 298.15 K, from a machine-learned potential, ±4 kJ/mol)

{"reaction": "CCCNS(=O)(=O)c1cccc(C(=O)OC)c1 + nitric acid (O[N+](=O)[O-]) → CCCNS(=O)(=O)c1cc(C(=O)OC)ccc1[N+](=O)[O-] + water (O)", "type": "nitration of the aromatic ring with nitric acid", "delta_h_kj_per_mol": -99, "gibbs_energy_of_reaction_kj_per_mol": -91}
{"reaction": "CCCNS(=O)(=O)c1cccc(C(=O)OC)c1 + nitric acid (O[N+](=O)[O-]) → CCCNS(=O)(=O)c1cc(C(=O)OC)cc([N+](=O)[O-])c1 + water (O)", "type": "nitration of the aromatic ring with nitric acid", "delta_h_kj_per_mol": -115, "gibbs_energy_of_reaction_kj_per_mol": -108}